## Bond lengths and angles of CN(C)[C@H](O)Cc1ccc(C(F)(F)F)cc1, computed (gas phase, atoms numbered as in the SMILES, hydrogens last)

bond: length (Å)
C1-N2: 1.450
N2-C3: 1.454
N2-C4: 1.450
C4-O5: 1.410
C4-C6: 1.530
C6-C7: 1.503
C7:C8: 1.396
C8:C9: 1.388
C9:C10: 1.391
C10-C11: 1.498
C11-F12: 1.338
C11-F13: 1.339
C11-F14: 1.343
C10:C15: 1.389
C15:C16: 1.389
C16:C7: 1.394

angle: value (degrees)
C1-N2-C3: 111.3
C1-N2-C4: 112.6
C3-N2-C4: 113.9
N2-C4-O5: 109.6
N2-C4-C6: 115.9
O5-C4-C6: 106.3
C4-C6-C7: 112.2
C6-C7-C8: 121.0
C6-C7-C16: 120.3
C8-C7-C16: 118.7
C7-C8-C9: 120.7
C8-C9-C10: 119.8
C9-C10-C11: 120.0
C9-C10-C15: 120.2